Enthalpies of homolysis (computed, gas phase, 298.15 K, from a machine-learned potential, ±0.5 kcal/mol)

C#Cc1ccc(Cl)s1:

{"bond": "C-C", "radicals_formed": "[C]#C + Clc1cc[c]s1", "enthalpy_of_homolysis_kcal_per_mol": 144.2}
{"bond": "C-H", "radicals_formed": "[C]#Cc1ccc(Cl)s1 + hydrogen atom ([H])", "enthalpy_of_homolysis_kcal_per_mol": 126.2}
{"bond": "C-H", "radicals_formed": "C#Cc1c[c]c(Cl)s1 + hydrogen atom ([H])", "enthalpy_of_homolysis_kcal_per_mol": 117.4}
{"bond": "C-H", "radicals_formed": "C#Cc1[c]cc(Cl)s1 + hydrogen atom ([H])", "enthalpy_of_homolysis_kcal_per_mol": 116.5}
{"bond": "C-Cl", "radicals_formed": "C#Cc1cc[c]s1 + chlorine atom ([Cl])", "enthalpy_of_homolysis_kcal_per_mol": 97.5}

CC1CCC(N)CC1:

{"bond": "C-H", "radicals_formed": "[CH2]C1CCC(N)CC1 + hydrogen atom ([H])", "enthalpy_of_homolysis_kcal_per_mol": 101.7}
{"bond": "N-H", "radicals_formed": "CC1CCC([NH])CC1 + hydrogen atom ([H])", "enthalpy_of_homolysis_kcal_per_mol": 100.8}
{"bond": "C-H", "radicals_formed": "CC1C[CH]C(N)CC1 + hydrogen atom ([H])", "enthalpy_of_homolysis_kcal_per_mol": 99.9}
{"bond": "C-H", "radicals_formed": "CC1[CH]CC(N)CC1 + hydrogen atom ([H])", "enthalpy_of_homolysis_kcal_per_mol": 99.3}
{"bond": "C-H", "radicals_formed": "C[C]1CCC(N)CC1 + hydrogen atom ([H])", "enthalpy_of_homolysis_kcal_per_mol": 97.3}
{"bond": "C-H", "radicals_formed": "CC1CC[C](N)CC1 + hydrogen atom ([H])", "enthalpy_of_homolysis_kcal_per_mol": 91.2}
{"bond": "C-C", "radicals_formed": "methyl radical ([CH3]) + NC1CC[CH]CC1", "enthalpy_of_homolysis_kcal_per_mol": 89.4}
{"bond": "C-N", "radicals_formed": "CC1CC[CH]CC1 + amino radical ([NH2])", "enthalpy_of_homolysis_kcal_per_mol": 86.8}

CC(CO)c1cccs1:

{"bond": "C-H", "radicals_formed": "CC(CO)c1cc[c]s1 + hydrogen atom ([H])", "enthalpy_of_homolysis_kcal_per_mol": 117.0}
{"bond": "C-H", "radicals_formed": "CC(CO)c1[c]ccs1 + hydrogen atom ([H])", "enthalpy_of_homolysis_kcal_per_mol": 115.2}
{"bond": "C-H", "radicals_formed": "CC(CO)c1c[c]cs1 + hydrogen atom ([H])", "enthalpy_of_homolysis_kcal_per_mol": 114.8}
{"bond": "C-C", "radicals_formed": "C[CH]CO + [c]1cccs1", "enthalpy_of_homolysis_kcal_per_mol": 107.8}
{"bond": "O-H", "radicals_formed": "CC(C[O])c1cccs1 + hydrogen atom ([H])", "enthalpy_of_homolysis_kcal_per_mol": 105.3}
{"bond": "C-H", "radicals_formed": "[CH2]C(CO)c1cccs1 + hydrogen atom ([H])", "enthalpy_of_homolysis_kcal_per_mol": 101.2}
{"bond": "C-O", "radicals_formed": "[CH2]C(C)c1cccs1 + hydroxyl radical ([OH])", "enthalpy_of_homolysis_kcal_per_mol": 95.5}
{"bond": "C-H", "radicals_formed": "CC([CH]O)c1cccs1 + hydrogen atom ([H])", "enthalpy_of_homolysis_kcal_per_mol": 94.8}
{"bond": "C-H", "radicals_formed": "C[C](CO)c1cccs1 + hydrogen atom ([H])", "enthalpy_of_homolysis_kcal_per_mol": 84.8}
{"bond": "C-C", "radicals_formed": "methyl radical ([CH3]) + OC[CH]c1cccs1", "enthalpy_of_homolysis_kcal_per_mol": 75.8}
{"bond": "C-C", "radicals_formed": "C[CH]c1cccs1 + [CH2]O", "enthalpy_of_homolysis_kcal_per_mol": 71.7}

C=COC(C#CC)C=C:

{"bond": "C-C", "radicals_formed": "[C]#CC(C=C)OC=C + methyl radical ([CH3])", "enthalpy_of_homolysis_kcal_per_mol": 126.3}
{"bond": "C-H", "radicals_formed": "[CH]=COC(C#CC)C=C + hydrogen atom ([H])", "enthalpy_of_homolysis_kcal_per_mol": 113.2}
{"bond": "C-H", "radicals_formed": "[CH]=CC(C#CC)OC=C + hydrogen atom ([H])", "enthalpy_of_homolysis_kcal_per_mol": 111.9}
{"bond": "C-H", "radicals_formed": "C=[C]C(C#CC)OC=C + hydrogen atom ([H])", "enthalpy_of_homolysis_kcal_per_mol": 110.6}
{"bond": "C-H", "radicals_formed": "C=[C]OC(C#CC)C=C + hydrogen atom ([H])", "enthalpy_of_homolysis_kcal_per_mol": 109.9}
{"bond": "C-C", "radicals_formed": "C=C[CH]OC=C + [C]#CC", "enthalpy_of_homolysis_kcal_per_mol": 105.0}
{"bond": "C-O", "radicals_formed": "vinyl radical ([CH]=C) + C=CC([O])C#CC", "enthalpy_of_homolysis_kcal_per_mol": 101.5}
{"bond": "C-H", "radicals_formed": "[CH2]C#CC(C=C)OC=C + hydrogen atom ([H])", "enthalpy_of_homolysis_kcal_per_mol": 91.4}
{"bond": "C-C", "radicals_formed": "C=CO[CH]C#CC + vinyl radical ([CH]=C)", "enthalpy_of_homolysis_kcal_per_mol": 87.5}
{"bond": "C-H", "radicals_formed": "C=CO[C](C#CC)C=C + hydrogen atom ([H])", "enthalpy_of_homolysis_kcal_per_mol": 76.2}
{"bond": "C-O", "radicals_formed": "C=C[O] + C=C[CH]C#CC", "enthalpy_of_homolysis_kcal_per_mol": 41.6}

C=C[SiH2]CC#CC:

{"bond": "C-C", "radicals_formed": "[CH2][SiH2]C=C + [C]#CC", "enthalpy_of_homolysis_kcal_per_mol": 123.5}
{"bond": "C-C", "radicals_formed": "[C]#CC[SiH2]C=C + methyl radical ([CH3])", "enthalpy_of_homolysis_kcal_per_mol": 123.3}
{"bond": "C-H", "radicals_formed": "[CH]=C[SiH2]CC#CC + hydrogen atom ([H])", "enthalpy_of_homolysis_kcal_per_mol": 107.5}
{"bond": "C-H", "radicals_formed": "C=[C][SiH2]CC#CC + hydrogen atom ([H])", "enthalpy_of_homolysis_kcal_per_mol": 102.5}
{"bond": "C-Si", "radicals_formed": "vinyl radical ([CH]=C) + CC#CC[SiH2]", "enthalpy_of_homolysis_kcal_per_mol": 98.4}
{"bond": "Si-H", "radicals_formed": "C=C[SiH]CC#CC + hydrogen atom ([H])", "enthalpy_of_homolysis_kcal_per_mol": 92.0}
{"bond": "C-H", "radicals_formed": "[CH2]C#CC[SiH2]C=C + hydrogen atom ([H])", "enthalpy_of_homolysis_kcal_per_mol": 90.2}
{"bond": "C-H", "radicals_formed": "C=C[SiH2][CH]C#CC + hydrogen atom ([H])", "enthalpy_of_homolysis_kcal_per_mol": 87.9}
{"bond": "C-Si", "radicals_formed": "C=C[SiH2] + [CH2]C#CC", "enthalpy_of_homolysis_kcal_per_mol": 75.8}

CSc1cnsn1:

{"bond": "C-H", "radicals_formed": "CSc1[c]nsn1 + hydrogen atom ([H])", "enthalpy_of_homolysis_kcal_per_mol": 113.4}
{"bond": "C-H", "radicals_formed": "[CH2]Sc1cnsn1 + hydrogen atom ([H])", "enthalpy_of_homolysis_kcal_per_mol": 95.3}
{"bond": "C-S", "radicals_formed": "C[S] + [c]1cnsn1", "enthalpy_of_homolysis_kcal_per_mol": 89.0}
{"bond": "C-S", "radicals_formed": "methyl radical ([CH3]) + [S]c1cnsn1", "enthalpy_of_homolysis_kcal_per_mol": 72.0}

CC(=O)NCC(O)CO:

{"bond": "O-H", "radicals_formed": "CC(=O)NCC([O])CO + hydrogen atom ([H])", "enthalpy_of_homolysis_kcal_per_mol": 108.8}
{"bond": "N-H", "radicals_formed": "CC(=O)[N]CC(O)CO + hydrogen atom ([H])", "enthalpy_of_homolysis_kcal_per_mol": 108.3}
{"bond": "O-H", "radicals_formed": "CC(=O)NCC(O)C[O] + hydrogen atom ([H])", "enthalpy_of_homolysis_kcal_per_mol": 108.2}
{"bond": "C-N", "radicals_formed": "CC([NH])=O + [CH2]C(O)CO", "enthalpy_of_homolysis_kcal_per_mol": 100.8}
{"bond": "C-N", "radicals_formed": "acetyl radical (C[C]=O) + [NH]CC(O)CO", "enthalpy_of_homolysis_kcal_per_mol": 99.5}
{"bond": "C-O", "radicals_formed": "[CH2]C(O)CNC(C)=O + hydroxyl radical ([OH])", "enthalpy_of_homolysis_kcal_per_mol": 99.2}
{"bond": "C-O", "radicals_formed": "CC(=O)NC[CH]CO + hydroxyl radical ([OH])", "enthalpy_of_homolysis_kcal_per_mol": 98.9}
{"bond": "C-H", "radicals_formed": "[CH2]C(=O)NCC(O)CO + hydrogen atom ([H])", "enthalpy_of_homolysis_kcal_per_mol": 98.5}
{"bond": "C-H", "radicals_formed": "CC(=O)N[CH]C(O)CO + hydrogen atom ([H])", "enthalpy_of_homolysis_kcal_per_mol": 97.8}
{"bond": "C-H", "radicals_formed": "CC(=O)NCC(O)[CH]O + hydrogen atom ([H])", "enthalpy_of_homolysis_kcal_per_mol": 96.6}
{"bond": "C-H", "radicals_formed": "CC(=O)NC[C](O)CO + hydrogen atom ([H])", "enthalpy_of_homolysis_kcal_per_mol": 94.8}
{"bond": "C-C", "radicals_formed": "methyl radical ([CH3]) + O=[C]NCC(O)CO", "enthalpy_of_homolysis_kcal_per_mol": 90.6}
{"bond": "C-C", "radicals_formed": "CC(=O)NC[CH]O + [CH2]O", "enthalpy_of_homolysis_kcal_per_mol": 85.5}
{"bond": "C-C", "radicals_formed": "[CH2]NC(C)=O + O[CH]CO", "enthalpy_of_homolysis_kcal_per_mol": 84.8}